## Enthalpies of homolysis, calculated (gas phase, 298.15 K, ±0.02 eV)

### N#Cc1coc(C(=O)O)n1

bond	radicals formed	enthalpy of homolysis (eV)
C-C	N#Cc1co[c]n1 + O=[C]O	4.672
C-O	N#Cc1coc([C]=O)n1 + [OH]	4.770
O-H	N#Cc1coc(C([O])=O)n1 + [H]	4.874
C-H	N#Cc1[c]oc(C(=O)O)n1 + [H]	5.346
C-C	[C]#N + O=C(O)c1n[c]co1	5.890

### N#Cc1coc(C(F)(F)F)n1

bond	radicals formed	enthalpy of homolysis (eV)
C-C	N#Cc1co[c]n1 + F[C](F)F	4.787
C-F	N#Cc1coc([C](F)F)n1 + [F]	5.100
C-H	N#Cc1[c]oc(C(F)(F)F)n1 + [H]	5.355
C-C	[C]#N + FC(F)(F)c1n[c]co1	5.894

### N#Cc1coc(C(N)=O)n1

bond	radicals formed	enthalpy of homolysis (eV)
C-N	N#Cc1coc([C]=O)n1 + [NH2]	4.553
C-C	N#Cc1co[c]n1 + N[C]=O	4.682
N-H	N#Cc1coc(C([NH])=O)n1 + [H]	5.072
C-H	N#Cc1[c]oc(C(N)=O)n1 + [H]	5.340
C-C	[C]#N + NC(=O)c1n[c]co1	5.923

### N#Cc1coc(C2CC2)n1

bond	radicals formed	enthalpy of homolysis (eV)
C-H	N#Cc1coc([C]2CC2)n1 + [H]	4.400
C-H	N#Cc1coc(C2[CH]C2)n1 + [H]	4.743
C-H	N#Cc1[c]oc(C2CC2)n1 + [H]	5.317
C-C	N#Cc1co[c]n1 + [CH]1CC1	5.430
C-C	[C]#N + [c]1coc(C2CC2)n1	5.975

### N#Cc1coc(CN)n1

bond	radicals formed	enthalpy of homolysis (eV)
C-N	[CH2]c1nc(C#N)co1 + [NH2]	3.234
C-H	N#Cc1coc([CH]N)n1 + [H]	3.406
N-H	N#Cc1coc(C[NH])n1 + [H]	4.408
C-C	N#Cc1co[c]n1 + [CH2]N	4.644
C-H	N#Cc1[c]oc(CN)n1 + [H]	5.301
C-C	[C]#N + NCc1n[c]co1	5.963

### N#Cc1coc(Cc2ccccc2)n1

bond	radicals formed	enthalpy of homolysis (eV)
C-H	N#Cc1coc([CH]c2ccccc2)n1 + [H]	3.493
C-C	[CH2]c1nc(C#N)co1 + [c]1ccccc1	3.978
C-C	N#Cc1co[c]n1 + [CH2]c1ccccc1	4.437
C-H	N#Cc1coc(Cc2c[c]ccc2)n1 + [H]	4.893
C-H	N#Cc1coc(Cc2[c]cccc2)n1 + [H]	4.896
C-H	N#Cc1coc(Cc2cc[c]cc2)n1 + [H]	4.905
C-H	N#Cc1[c]oc(Cc2ccccc2)n1 + [H]	5.308
C-C	[C]#N + [c]1coc(Cc2ccccc2)n1	5.976

### N#Cc1coc(F)n1

bond	radicals formed	enthalpy of homolysis (eV)
C-H	N#Cc1[c]oc(F)n1 + [H]	5.363
C-F	N#Cc1co[c]n1 + [F]	5.695
C-C	[C]#N + Fc1n[c]co1	5.915

### N#Cc1coc(N)n1

bond	radicals formed	enthalpy of homolysis (eV)
N-H	N#Cc1coc([NH])n1 + [H]	3.996
C-N	N#Cc1co[c]n1 + [NH2]	5.099
C-H	N#Cc1[c]oc(N)n1 + [H]	5.340
C-C	[C]#N + Nc1n[c]co1	5.982